Geometry, computed (isolated molecules, Å, at the energy minimum)

20
C8H10N2
H 3.5094 -0.7910 -0.8667
H 2.2950 0.2336 -1.7587
N -2.7050 -1.6942 1.2171
H 3.4178 0.8013 1.0803
C -0.2384 0.8902 -0.8060
H -2.0083 1.7971 -1.6177
C 2.6255 0.8422 0.3491
C -1.6120 1.0325 -0.9643
H -3.6334 -1.3861 1.4454
C 1.6735 -0.3277 0.2937
C -1.9089 -0.7812 0.5505
N -0.5940 -0.9226 0.7187
H 2.2029 1.8221 0.1842
H 1.8638 -1.1451 0.9721
H -2.2290 -2.1600 1.9710
C 0.2301 -0.1046 0.0494
C -2.4717 0.1909 -0.2844
C 2.6797 -0.1038 -0.8078
H -3.5439 0.2679 -0.3938
H 0.4469 1.5386 -1.3321

Structure: Nc1cccc(C2CC2)n1

17
C6H8N2O
C -0.1562 0.8814 2.1859
C -0.2503 -1.1314 -1.5404
H -1.4175 -2.6555 -0.5987
N 0.4196 0.6950 -0.1440
H -1.4004 -1.5075 1.6244
C -0.8989 -1.0802 0.7684
N 1.0326 0.7509 -2.3647
H 1.6813 1.4571 -2.0627
H 0.2653 0.2247 2.9519
C 0.4054 0.0863 -1.3322
H 1.3606 0.1848 -3.1261
H -1.1751 1.1320 2.4956
H 0.8874 2.0958 1.1610
O 0.6147 2.0495 2.0881
H -0.2437 -1.5956 -2.5160
C -0.9048 -1.7126 -0.4692
C -0.2200 0.1253 0.8784

Structure: Nc1cccc(CO)n1

13
C5H5FN2
H 1.4223 0.4774 -2.4675
C -0.5278 -0.3277 0.7134
C 0.6889 1.2707 -0.5774
C -0.0222 0.9696 0.5704
H -1.3757 -1.6822 1.9301
N -1.2859 -0.6890 1.8035
F 0.4779 -1.9105 -2.1873
H 1.0937 2.2628 -0.7170
C 0.8797 0.2994 -1.5541
H -0.1912 1.7105 1.3375
C 0.3247 -0.9381 -1.2862
N -0.3487 -1.2746 -0.2135
H -1.1356 -0.1682 2.6482

Structure: Nc1cccc(F)n1

27
C13H11NO2
H 0.6173 -1.9533 0.4632
C -1.0464 -1.2467 -0.6907
H -2.9023 -1.3131 0.3793
H 0.6201 -1.1805 -2.0419
C -1.2433 -1.2134 -3.1026
H -0.9546 1.3059 -0.2772
C -0.1836 -1.2179 0.5407
H 3.0147 -0.6671 2.6667
C -2.4350 -1.2840 -0.5969
O 3.6970 -0.1034 3.0731
H -0.7771 -1.4953 1.4146
H 0.1628 3.4537 0.2956
C -3.2254 -1.2879 -1.7433
H -4.3022 -1.3220 -1.6547
H -0.7744 -1.1891 -4.0761
C -2.6311 -1.2512 -2.9983
O 4.0433 2.1004 3.0560
C -0.4590 -1.2111 -1.9566
H 2.2485 3.3822 1.7195
N 1.5612 0.0972 1.5740
H -3.2422 -1.2549 -3.8894
C 0.5610 2.5165 0.6571
C 3.3932 1.1479 2.7214
C 2.1588 1.2546 1.8699
C -0.0678 1.3201 0.3394
C 1.7065 2.4921 1.4401
C 0.4601 0.1203 0.8170

Structure: O=C(O)c1cccc(Cc2ccccc2)n1

15
C6H5NO2S
C -1.7243 -0.9375 -1.2265
C 1.4096 1.1145 0.6981
S 1.5902 -0.8206 2.6013
C 0.8654 1.6795 -0.4412
H 0.7761 -1.8803 2.5952
N -0.0931 -0.7410 0.5337
H 1.2445 2.6203 -0.8130
H 2.2145 1.5958 1.2340
C -0.6075 -0.1763 -0.5676
O -2.0378 -2.0812 -0.6136
C -0.1717 1.0240 -1.0983
H -1.4404 -2.1531 0.1500
O -2.2826 -0.5495 -2.2153
C 0.8960 -0.1051 1.1532
H -0.6390 1.4104 -1.9902

Structure: O=C(O)c1cccc(S)n1

13
C6H4BrNO
Br -0.1440 -3.4891 0.2554
H 0.5206 2.1286 -0.2164
H 2.2282 -1.8316 -0.2378
C -2.0120 1.2772 0.2368
H -2.9246 0.6867 0.4087
C 0.1117 -1.6234 0.0869
C -0.7752 0.4599 0.0924
C 1.5664 0.2261 -0.2650
O -2.0194 2.4830 0.1720
C 1.3999 -1.1461 -0.1502
N -0.9565 -0.8644 0.2056
H 2.5477 0.6395 -0.4482
C 0.4572 1.0536 -0.1402

Structure: O=Cc1cccc(Br)n1